Heats of reaction, computed (isolated molecules, 298.15 K, from a machine-learned potential, ±3 kJ/mol):

reaction                                                          type                                              heat of reaction (kJ/mol)  ΔG (kJ/mol)
NC(C(=O)NCC1CC1)C1CC1 + [H][H] (hydrogen) -> CCCC(N)C(=O)NCC1CC1  opening of the three-membered ring with hydrogen  -149.2                     -116.2